Bond lengths and angles, calculated (gas phase, atoms numbered as in the SMILES, hydrogens last)

**CO/C(CC(N)=O)=N/Cc1ccco1**

bond: length (Å)
- C1-O2: 1.429
- O2-C3: 1.355
- C3-C4: 1.504
- C4-C5: 1.524
- C5-N6: 1.357
- C5=O7: 1.214
- C3=N8: 1.265
- N8-C9: 1.454
- C9-C10: 1.490
- C10:C11: 1.356
- C11:C12: 1.435
- C12:C13: 1.353
- C13:O14: 1.363
- O14:C10: 1.361

angle: value (degrees)
- C1-O2-C3: 115.4
- O2-C3-C4: 110.3
- O2-C3-N8: 120.4
- C4-C3-N8: 129.2
- C3-C4-C5: 112.1
- C4-C5-N6: 114.7
- C4-C5-O7: 121.9
- N6-C5-O7: 123.4
- C3-N8-C9: 118.1
- N8-C9-C10: 110.5
- C9-C10-C11: 133.5
- C9-C10-O14: 116.1
- C11-C10-O14: 110.4
- C10-C11-C12: 106.1

**CO/C(CC(N)=O)=N\Cc1ccco1**

bond: length (Å)
- C1-O2: 1.430
- O2-C3: 1.352
- C3-C4: 1.502
- C4-C5: 1.529
- C5-N6: 1.352
- C5=O7: 1.217
- C3=N8: 1.270
- N8-C9: 1.464
- C9-C10: 1.487
- C10:C11: 1.356
- C11:C12: 1.433
- C12:C13: 1.354
- C13:O14: 1.361
- O14:C10: 1.366

angle: value (degrees)
- C1-O2-C3: 119.5
- O2-C3-C4: 119.5
- O2-C3-N8: 121.5
- C4-C3-N8: 118.7
- C3-C4-C5: 110.2
- C4-C5-N6: 113.8
- C4-C5-O7: 122.1
- N6-C5-O7: 124.0
- C3-N8-C9: 117.3
- N8-C9-C10: 110.2
- C9-C10-C11: 133.6
- C9-C10-O14: 116.3
- C11-C10-O14: 110.0
- C10-C11-C12: 106.5

**CC(=O)c1ccc(C(N)=O)cc1**

bond: length (Å)
- C1-C2: 1.507
- C2=O3: 1.214
- C2-C4: 1.497
- C4:C5: 1.395
- C5:C6: 1.386
- C6:C7: 1.397
- C7-C8: 1.498
- C8-N9: 1.364
- C8=O10: 1.216
- C7:C11: 1.392
- C11:C12: 1.388
- C12:C4: 1.395

angle: value (degrees)
- C1-C2-O3: 121.1
- C1-C2-C4: 118.6
- O3-C2-C4: 120.3
- C2-C4-C5: 118.3
- C2-C4-C12: 122.3
- C5-C4-C12: 119.4
- C4-C5-C6: 120.3
- C5-C6-C7: 120.2
- C6-C7-C8: 123.0
- C6-C7-C11: 119.6
- C8-C7-C11: 117.3
- C7-C8-N9: 116.1
- C7-C8-O10: 121.7
- N9-C8-O10: 122.2

**CSC(=C=O)CC(C)=O**

bond: length (Å)
- C1-S2: 1.809
- S2-C3: 1.758
- C3=C4: 1.320
- C4=O5: 1.161
- C3-C6: 1.498
- C6-C7: 1.522
- C7-C8: 1.506
- C7=O9: 1.209

angle: value (degrees)
- C1-S2-C3: 103.6
- S2-C3-C4: 113.3
- S2-C3-C6: 123.7
- C4-C3-C6: 122.9
- C3-C4-O5: 178.7
- C3-C6-C7: 115.0
- C6-C7-C8: 115.2
- C6-C7-O9: 122.4
- C8-C7-O9: 122.3

**CNC(C)(C)[C@@H]1CC[C@]1(Oc1ncn[nH]1)B(O)O**

bond: length (Å)
- C1-N2: 1.455
- N2-C3: 1.474
- C3-C4: 1.524
- C3-C5: 1.525
- C3-C6: 1.532
- C6-C7: 1.544
- C7-C8: 1.544
- C8-C9: 1.544
- C9-O10: 1.454
- O10-C11: 1.321
- C11:N12: 1.315
- N12:C13: 1.368
- C13:N14: 1.314
- N14:N15: 1.365
- C9-B16: 1.591
- B16-O17: 1.365
- B16-O18: 1.363
- C9-C6: 1.550
- N15:C11: 1.341

angle: value (degrees)
- C1-N2-C3: 117.5
- N2-C3-C4: 105.2
- N2-C3-C5: 109.5
- N2-C3-C6: 110.7
- C4-C3-C5: 109.0
- C4-C3-C6: 113.2
- C5-C3-C6: 109.1
- C3-C6-C7: 122.0
- C3-C6-C9: 125.3
- C7-C6-C9: 88.1
- C6-C7-C8: 87.8
- C7-C8-C9: 88.3
- C8-C9-O10: 115.2
- C8-C9-B16: 114.0

**O[C@@H](Cl)[C@@H](F)[C@H]1CCCc2nncnc2CC1**

bond: length (Å)
- O1-C2: 1.379
- C2-Cl3: 1.810
- C2-C4: 1.519
- C4-F5: 1.392
- C4-C6: 1.521
- C6-C7: 1.543
- C7-C8: 1.526
- C8-C9: 1.533
- C9-C10: 1.496
- C10:N11: 1.329
- N11:N12: 1.334
- N12:C13: 1.325
- C13:N14: 1.338
- N14:C15: 1.325
- C15-C16: 1.501
- C16-C17: 1.535
- C17-C6: 1.532
- C15:C10: 1.410

angle: value (degrees)
- O1-C2-Cl3: 110.7
- O1-C2-C4: 107.3
- Cl3-C2-C4: 109.7
- C2-C4-F5: 105.2
- C2-C4-C6: 117.7
- F5-C4-C6: 108.7
- C4-C6-C7: 108.4
- C4-C6-C17: 111.3
- C7-C6-C17: 113.5
- C6-C7-C8: 114.5
- C7-C8-C9: 114.4
- C8-C9-C10: 110.5
- C9-C10-N11: 116.2
- C9-C10-C15: 122.6